Geometry, computed (gas phase, Å, at the energy minimum):

13
C3H4F4O2
C 0.3562 1.4127 0.8571
H 0.1818 2.4684 0.6607
F -0.1292 -2.8882 -0.3547
C -0.2416 -1.6854 -0.8808
H -1.0164 0.8190 -0.6729
H 0.7055 0.7708 -1.1615
F 0.5608 -1.6069 -1.9443
H -0.3445 0.1134 2.0567
O -0.3621 1.0724 1.9719
F 1.7092 1.2565 1.0923
F -1.4916 -1.5333 -1.3293
O 0.0734 -0.7836 0.0610
C -0.0015 0.5842 -0.3563
SMILES: O[C@@H](F)COC(F)(F)F

33
C10H17N3O3
C 1.7742 -1.4031 0.9408
H -1.2069 3.8962 -0.7661
C 0.1874 -0.5732 -0.9140
C -1.6971 1.6556 0.4867
H 3.2523 -2.5080 0.3096
C 0.8218 -1.6173 -0.2138
C -0.7708 1.7926 -0.7169
H -2.8337 0.2284 1.4109
H -1.3222 1.5509 -1.6270
C 0.4914 -2.9013 -0.5956
H 2.3220 -0.4678 0.8124
H 1.1720 1.2350 -1.3926
H -1.1872 2.0282 1.3793
N -0.9992 -2.0500 -2.2612
H 0.3164 3.4832 0.0416
H 0.9367 -3.7531 -0.1021
H -2.3993 -0.1781 -0.1042
N -0.6826 -0.8078 -1.8995
N -2.0689 0.2582 0.7489
O 0.1910 -0.2198 2.3807
H 0.6710 4.3308 -2.0779
C 0.4598 0.8859 -0.6413
O 2.6778 -2.4901 1.0777
O 0.3655 3.4239 -2.0342
C 1.0188 -1.3472 2.2702
C -0.3306 3.2424 -0.8097
C -0.4264 -3.0660 -1.6274
H 1.7574 -1.2931 3.0679
H 0.9208 1.0062 0.3379
H -0.7242 -4.0479 -1.9681
H -2.5726 2.2905 0.3191
H -0.5776 -0.3001 1.7827
H 0.4633 -2.2841 2.3854
SMILES: NC[C@@H](CO)Cc1nnccc1[C@H](O)CO

25
C9H11N3O2
H -2.7720 -2.0087 -1.5525
C -1.4353 -0.7156 0.4207
C 0.6805 -1.1219 1.5013
H -3.1627 -1.8836 0.8353
H 1.2950 -1.6927 2.1817
C -0.6647 -1.4212 1.3361
O 1.5657 2.7493 -0.5613
H 4.2861 1.3746 1.1728
N 3.3001 1.2951 1.0038
C 1.0276 1.7439 -1.0037
H -4.2034 -1.2727 -1.3276
C -2.8982 -1.0132 0.2261
N -3.2066 -1.1673 -1.1958
C 0.5221 0.6180 -0.1478
H -1.4131 0.8248 -1.0538
C 1.2949 -0.0941 0.7878
H 2.7680 2.0787 0.6535
O 3.4201 -0.9182 1.4194
C 2.7715 0.0593 1.0787
N 0.7848 1.5931 -2.3249
H 1.0706 2.3261 -2.9481
C -0.8216 0.2863 -0.3254
H -1.1133 -2.2167 1.9171
H -3.4859 -0.1721 0.5978
H 0.3895 0.7490 -2.6911
SMILES: NCc1ccc(C(N)=O)c(C(N)=O)c1

14
C4H7NO2
H 0.2880 2.9581 0.8173
H 1.6668 2.3102 -0.0779
C 0.0610 0.9001 0.2445
H -2.6822 -2.4941 -1.0306
O 2.0868 -0.3926 0.1719
C 0.9144 2.0804 0.6727
C 0.9011 -0.3290 0.0317
O 0.2653 -1.4881 -0.3531
H -0.7047 0.6638 0.9831
H -0.4838 1.1050 -0.6767
H -1.0053 -3.3579 -0.9974
N -1.1263 -1.3513 -0.5204
H 1.4343 1.8673 1.6034
C -1.6155 -2.4719 -0.8684
SMILES: C=NOC(=O)CC

34
C8H14BN3O7S
C 0.2820 -0.1266 1.2922
S -1.0630 0.6927 2.2458
O -0.5256 -0.6638 -2.9394
C -2.4394 0.0095 1.2888
O 2.6415 0.2951 -1.8590
O -2.3670 0.3149 -0.0796
N -2.4990 0.4195 -2.6608
H -3.3448 0.4599 1.6855
C -1.4012 -0.2223 -2.2173
C -1.3005 -0.3896 -0.7066
O -0.2032 2.6578 -0.1177
C 1.9220 1.0638 -2.4368
C 0.3072 -1.5641 1.7265
C 0.0863 0.0736 -0.2230
H -2.4706 -1.0741 1.4316
O 0.3317 -3.7529 1.5217
H -0.7224 2.4095 0.6596
B 0.3306 1.5735 -0.7085
H -2.5724 0.6112 -3.6428
H 2.3854 -0.5063 3.3119
N 1.8771 0.3496 3.1407
H 0.7976 -0.5830 -0.7235
C 1.6067 0.5323 1.7200
H 0.3753 -1.7687 2.7924
H 2.5957 0.6863 -4.1130
H 1.5325 1.6022 1.5254
O 1.0272 1.8765 -1.8716
H 0.3195 -4.3693 0.7857
H -3.1357 0.8331 -2.0060
N 0.2629 -2.5114 0.8778
H -1.4098 -1.4583 -0.5025
O 1.9429 1.2930 -3.7486
H 2.3835 0.1315 1.0605
H 2.4470 1.1050 3.4906
SMILES: NC[C@@]1(/C=N/O)SCO[C@@H](C(N)=O)[C@H]1B(O)OC(=O)O